# Calculated acidities (isolated molecules, 298.15 K, ±0.02 eV)

## Oc1cnccc1-c1ccccc1

ion formed: atom; deprotonation enthalpy (eV)
- [O-]c1cnccc1-c1ccccc1: O; 14.663

## Oc1cnccc1C(F)(F)F

- [O-]c1cnccc1C(F)(F)F: O; 14.350

## Oc1cnccc1C1CC1

- [O-]c1cnccc1C1CC1: O; 14.833